Conformers of CC#C/C=C\C=N\C#N, calculated (gas phase, atoms numbered as in the SMILES, hydrogens last, machine-learned potential, ±0.004 eV)

| conformer | shape | energy above the lowest (eV) |
| --- | --- | --- |
| 1 | C4-C5-C6-N7 180° | 0.000 |
| 2 | C4-C5-C6-N7 1° | 0.175 |